Geometry, calculated (isolated molecules, Å, at the energy minimum)

**CC(C)[C@]1(C#N)CCC[C@H]2CO[C@H](O)O[C@@]21S, C12H19NO3S**

36
CC(C)[C@]1(C#N)CCC[C@H]2CO[C@H](O)O[C@@]21S C12H19NO3S
H -0.275 2.187 -2.805
C -0.581 0.256 -0.821
C -1.121 -0.393 -2.025
H -2.143 2.464 1.393
H 1.155 0.053 -3.120
O 2.318 -3.190 0.321
C -1.016 0.769 2.122
H -0.674 1.241 3.045
S -1.846 -1.851 0.563
H 0.953 0.435 1.377
H -2.596 0.602 -0.148
C -1.320 1.828 1.065
H -0.448 2.476 0.947
H 1.970 -0.678 -1.733
C 0.363 2.362 -1.936
H -1.877 -2.338 -0.684
C 0.537 -1.224 2.577
H -1.922 0.209 2.363
H -0.275 -1.899 2.865
C -0.320 -0.832 0.274
C 1.200 -2.584 0.829
C 0.710 1.043 -1.245
C -1.690 1.193 -0.272
C 0.066 -0.162 1.601
H 0.945 -0.766 3.475
H 2.523 0.870 -2.373
H 0.386 -3.287 1.037
H -0.136 3.073 -1.280
O 0.739 -1.657 -0.148
H -1.910 1.953 -1.017
H 1.281 2.827 -2.291
C 1.644 0.259 -2.168
H 2.059 -3.669 -0.470
H 1.256 1.276 -0.331
N -1.562 -0.885 -2.976
O 1.606 -1.957 1.989

Rotational constants (GHz): 0.577, 0.411, 0.361

**CC(C)[C@]1(C#N)CCC[C@H]2CO[C@@H](O)O[C@@]21S, C12H19NO3S**

36
CC(C)[C@]1(C#N)CCC[C@H]2CO[C@@H](O)O[C@@]21S C12H19NO3S
H -0.951 1.342 -3.267
H 2.918 -0.435 0.309
C 0.533 -1.203 1.588
O 0.783 1.867 -2.455
H 0.985 0.772 2.340
C -0.497 -0.822 0.488
H -2.285 -0.932 2.630
H 2.497 0.722 -2.202
C -1.899 0.072 2.446
N -1.841 -3.030 0.001
H 2.916 1.221 0.909
C -2.841 0.248 0.170
H 2.207 -0.438 2.681
C 1.516 -0.084 1.916
C 0.314 -0.363 -0.774
H 0.119 -0.821 -3.720
O 0.570 0.029 -3.731
H -1.064 0.250 3.120
H 2.435 2.286 -1.383
O -0.604 0.126 -1.735
H -2.675 0.329 -0.897
H -3.404 -0.665 0.363
H -1.069 1.227 0.851
H -0.011 -1.516 2.475
C 2.277 0.369 0.674
S 1.184 -1.882 -1.385
H 0.635 1.552 0.036
H -2.688 0.777 2.703
H -3.453 1.090 0.493
H 1.090 -2.073 1.244
C -1.537 0.250 0.971
C 1.273 0.773 -0.390
C -0.083 0.861 -2.822
C -1.246 -2.053 0.180
H 2.042 -1.249 -2.188
C 1.855 1.402 -1.639

Rotational constants (GHz): 0.615, 0.400, 0.374